Relaxed molecules: calculated positions (Å); atoms in the order of the SMILES, hydrogens last

# COc1ccc(C(=O)C(=O)C#N)cc1

Double bonds: C7=O8, C9=O10
Triple bond: C11#N12
Aromatic bonds: C3:C4, C3:C14, C4:C5, C5:C6, C6:C13, C13:C14

Angles: C1–O2–C3 117°, O2–C3–C4 115°, O2–C3–C14 124°, C4–C3–C14 120°, C3–C4–C5 120°, C4–C5–C6 121°, C5–C6–C7 118°, C5–C6–C13 119°, C7–C6–C13 123°, C6–C7–O8 125°, C6–C7–C9 121°, O8–C7–C9 115°, C7–C9–O10 126°, C7–C9–C11 113°, O10–C9–C11 121°, C9–C11–N12 176°, C6–C13–C14 121°, C3–C14–C13 120°

C1: at (1.106, 3.604, -0.937)
O2: at (1.503, 2.743, 0.119)
C3: at (0.941, 1.520, 0.167)
C4: at (1.350, 0.710, 1.236)
C5: at (0.831, -0.556, 1.376)
C6: at (-0.102, -1.051, 0.450)
C7: at (-0.646, -2.392, 0.686)
O8: at (-0.407, -3.070, 1.666)
C9: at (-1.552, -3.063, -0.353)
O10: at (-1.486, -2.905, -1.544)
C11: at (-2.487, -4.044, 0.230)
N12: at (-3.282, -4.776, 0.644)
C13: at (-0.503, -0.240, -0.611)
C14: at (0.011, 1.044, -0.755)
H15: at (1.658, 4.525, -0.791)
H16: at (0.036, 3.808, -0.893)
H17: at (1.359, 3.175, -1.907)
H18: at (2.069, 1.106, 1.937)
H19: at (1.129, -1.187, 2.200)
H20: at (-1.211, -0.602, -1.337)
H21: at (-0.314, 1.652, -1.584)

# COc1ccc(/C(C)=C\CF)cc1

Double bond: C7=C9
Aromatic bonds: C3:C4, C3:C13, C4:C5, C5:C6, C6:C12, C12:C13

Angles: C1–O2–C3 117°, O2–C3–C4 124°, O2–C3–C13 116°, C4–C3–C13 120°, C3–C4–C5 120°, C4–C5–C6 122°, C5–C6–C7 121°, C5–C6–C12 118°, C7–C6–C12 121°, C6–C7–C8 116°, C6–C7–C9 123°, C8–C7–C9 120°, C7–C9–C10 125°, C9–C10–F11 111°, C6–C12–C13 121°, C3–C13–C12 120°

C7=C9 Z: C6 and C10 on the same side

C1: at (-1.844, -1.445, 3.661)
O2: at (-2.418, -0.962, 2.462)
C3: at (-1.562, -0.517, 1.505)
C4: at (-0.176, -0.523, 1.624)
C5: at (0.606, -0.040, 0.577)
C6: at (0.034, 0.454, -0.594)
C7: at (0.871, 0.988, -1.692)
C8: at (0.487, 2.338, -2.230)
C9: at (1.938, 0.339, -2.185)
C10: at (2.378, -1.023, -1.776)
F11: at (3.429, -0.946, -0.851)
C12: at (-1.365, 0.463, -0.684)
C13: at (-2.154, -0.023, 0.341)
H14: at (-2.675, -1.740, 4.292)
H15: at (-1.205, -2.309, 3.472)
H16: at (-1.264, -0.666, 4.160)
H17: at (0.307, -0.890, 2.516)
H18: at (1.683, -0.036, 0.683)
H19: at (-0.523, 2.322, -2.642)
H20: at (0.492, 3.079, -1.430)
H21: at (1.171, 2.656, -3.013)
H22: at (2.528, 0.828, -2.951)
H23: at (1.574, -1.581, -1.304)
H24: at (2.761, -1.582, -2.628)
H25: at (-1.844, 0.841, -1.578)
H26: at (-3.232, -0.025, 0.266)